Calculated deprotonation enthalpies (gas phase, 298.15 K, ±2 kJ/mol)

CC(C)c1ccc2cc(O)oc2c1:

ion formed: atom; deprotonation enthalpy (kJ/mol)
CC(C)c1ccc2cc([O-])oc2c1: O; 1373.6

CN(C=CCN)CN:

CN(C=CCN)C[NH-]: N; 1610.3
CN(C=CC[NH-])CN: N; 1653.1

Nc1ccc(F)cn1:

[NH-]c1ccc(F)cn1: N; 1508.9

CSC1CC(C(=O)O)CCC1=O:

CSC1CC(C(=O)[O-])CCC1=O: O; 1413.6
CS[C-]1CC(C(=O)O)CCC1=O: C; 1475.9
CSC1C[C-](C(=O)O)CCC1=O: C; 1496.2
CSC1CC(C(=O)O)C[CH-]C1=O: C; 1498.4